**Bond strengths of C=CC(C=C)OC=Cc1cccs1, computed (gas phase, 298.15 K, ±2 kJ/mol)**

| bond | radicals formed | bond dissociation enthalpy (kJ/mol) |
| --- | --- | --- |
| C-C | [CH]=C (vinyl radical) + C=C[CH]OC=Cc1cccs1 | 352.5 |
| C-O | C=C[CH]C=C + [O]C=Cc1cccs1 | 122.0 |
| C-O | C=CC([O])C=C + [CH]=Cc1cccs1 | 429.0 |
| C-C | [CH]=COC(C=C)C=C + [c]1cccs1 | 522.9 |
| C-H | [CH]=CC(C=C)OC=Cc1cccs1 + [H] (hydrogen atom) | 465.7 |
| C-H | C=[C]C(C=C)OC=Cc1cccs1 + [H] (hydrogen atom) | 462.1 |
| C-H | C=C[C](C=C)OC=Cc1cccs1 + [H] (hydrogen atom) | 314.3 |
| C-H | C=CC(C=C)O[C]=Cc1cccs1 + [H] (hydrogen atom) | 456.4 |
| C-H | C=CC(C=C)OC=[C]c1cccs1 + [H] (hydrogen atom) | 432.3 |
| C-H | C=CC(C=C)OC=Cc1[c]ccs1 + [H] (hydrogen atom) | 483.3 |
| C-H | C=CC(C=C)OC=Cc1c[c]cs1 + [H] (hydrogen atom) | 482.5 |
| C-H | C=CC(C=C)OC=Cc1cc[c]s1 + [H] (hydrogen atom) | 490.9 |